## Bond dissociation enthalpies (calculated, gas phase, 298.15 K, ±2 kJ/mol)

### CC(C)CC(C)CC(=O)O

bond  radicals formed                                bond dissociation enthalpy (kJ/mol)
C-C   [CH3] (methyl radical) + C[CH]CC(C)CC(=O)O     367
C-C   C[CH]C (isopropyl radical) + [CH2]C(C)CC(=O)O  366
C-C   [CH2]C(C)C + C[CH]CC(=O)O                      367
C-C   CC(C)C[CH]CC(=O)O + [CH3] (methyl radical)     369
C-C   C[CH]CC(C)C + [CH2]C(=O)O                      352
C-C   [CH2]C(C)CC(C)C + O=[C]O                       391
C-O   CC(C)CC(C)C[C]=O + [OH] (hydroxyl radical)     457
C-H   [CH2]C(C)CC(C)CC(=O)O + [H] (hydrogen atom)    426
C-H   C[C](C)CC(C)CC(=O)O + [H] (hydrogen atom)      404
C-H   CC(C)[CH]C(C)CC(=O)O + [H] (hydrogen atom)     416
C-H   C[C](CC(=O)O)CC(C)C + [H] (hydrogen atom)      405
C-H   [CH2]C(CC(=O)O)CC(C)C + [H] (hydrogen atom)    425
C-H   CC(C)CC(C)[CH]C(=O)O + [H] (hydrogen atom)     394
O-H   CC(C)CC(C)CC([O])=O + [H] (hydrogen atom)      457

### CC(C)CC(C)CC(C)(C)C

bond  radicals formed                                  bond dissociation enthalpy (kJ/mol)
C-C   [CH3] (methyl radical) + C[CH]CC(C)CC(C)(C)C     368
C-C   C[CH]C (isopropyl radical) + [CH2]C(C)CC(C)(C)C  363
C-C   [CH2]C(C)C + C[CH]CC(C)(C)C                      355
C-C   CC(C)C[CH]CC(C)(C)C + [CH3] (methyl radical)     357
C-C   C[CH]CC(C)C + [CH2]C(C)(C)C                      356
C-C   [CH2]C(C)CC(C)C + C[C](C)C (tert-butyl radical)  352
C-C   C[C](C)CC(C)CC(C)C + [CH3] (methyl radical)      355
C-H   [CH2]C(C)CC(C)CC(C)(C)C + [H] (hydrogen atom)    424
C-H   C[C](C)CC(C)CC(C)(C)C + [H] (hydrogen atom)      403
C-H   CC(C)[CH]C(C)CC(C)(C)C + [H] (hydrogen atom)     410
C-H   C[C](CC(C)C)CC(C)(C)C + [H] (hydrogen atom)      392
C-H   [CH2]C(CC(C)C)CC(C)(C)C + [H] (hydrogen atom)    422
C-H   CC(C)CC(C)[CH]C(C)(C)C + [H] (hydrogen atom)     406
C-H   [CH2]C(C)(C)CC(C)CC(C)C + [H] (hydrogen atom)    427

### CC(C)CC(C)CC(C)C

bond  radicals formed                               bond dissociation enthalpy (kJ/mol)
C-C   [CH3] (methyl radical) + C[CH]CC(C)CC(C)C     367
C-C   C[CH]C (isopropyl radical) + [CH2]C(C)CC(C)C  365
C-C   [CH2]C(C)C + C[CH]CC(C)C                      362
C-C   CC(C)C[CH]CC(C)C + [CH3] (methyl radical)     364
C-H   [CH2]C(C)CC(C)CC(C)C + [H] (hydrogen atom)    426
C-H   C[C](C)CC(C)CC(C)C + [H] (hydrogen atom)      404
C-H   CC(C)[CH]C(C)CC(C)C + [H] (hydrogen atom)     416
C-H   C[C](CC(C)C)CC(C)C + [H] (hydrogen atom)      401
C-H   [CH2]C(CC(C)C)CC(C)C + [H] (hydrogen atom)    424

### CC(C)CC(C)CC(F)(F)F

bond  radicals formed                                  bond dissociation enthalpy (kJ/mol)
C-C   [CH3] (methyl radical) + C[CH]CC(C)CC(F)(F)F     366
C-C   C[CH]C (isopropyl radical) + [CH2]C(C)CC(F)(F)F  366
C-C   [CH2]C(C)C + C[CH]CC(F)(F)F                      363
C-C   CC(C)C[CH]CC(F)(F)F + [CH3] (methyl radical)     367
C-C   C[CH]CC(C)C + [CH2]C(F)(F)F                      377
C-C   [CH2]C(C)CC(C)C + F[C](F)F                       422
C-F   CC(C)CC(C)C[C](F)F + [F] (fluorine atom)         530
C-H   [CH2]C(C)CC(C)CC(F)(F)F + [H] (hydrogen atom)    426
C-H   C[C](C)CC(C)CC(F)(F)F + [H] (hydrogen atom)      403
C-H   CC(C)[CH]C(C)CC(F)(F)F + [H] (hydrogen atom)     416
C-H   C[C](CC(C)C)CC(F)(F)F + [H] (hydrogen atom)      400
C-H   [CH2]C(CC(C)C)CC(F)(F)F + [H] (hydrogen atom)    427
C-H   CC(C)CC(C)[CH]C(F)(F)F + [H] (hydrogen atom)     422

### CC(C)CC(C)CC1CC1

bond  radicals formed                               bond dissociation enthalpy (kJ/mol)
C-C   [CH3] (methyl radical) + C[CH]CC(C)CC1CC1     367
C-C   C[CH]C (isopropyl radical) + [CH2]C(C)CC1CC1  365
C-C   [CH2]C(C)C + C[CH]CC1CC1                      364
C-C   CC(C)C[CH]CC1CC1 + [CH3] (methyl radical)     367
C-C   C[CH]CC(C)C + [CH2]C1CC1                      352
C-C   [CH2]C(C)CC(C)C + [CH]1CC1                    411
C-H   [CH2]C(C)CC(C)CC1CC1 + [H] (hydrogen atom)    426
C-H   C[C](C)CC(C)CC1CC1 + [H] (hydrogen atom)      403
C-H   CC(C)[CH]C(C)CC1CC1 + [H] (hydrogen atom)     413
C-H   C[C](CC(C)C)CC1CC1 + [H] (hydrogen atom)      404
C-H   [CH2]C(CC(C)C)CC1CC1 + [H] (hydrogen atom)    424
C-H   CC(C)CC(C)[CH]C1CC1 + [H] (hydrogen atom)     404
C-H   CC(C)CC(C)C[C]1CC1 + [H] (hydrogen atom)      442
C-H   CC(C)CC(C)CC1[CH]C1 + [H] (hydrogen atom)     455

### CC(C)CC(C)CCl

bond  radicals formed                            bond dissociation enthalpy (kJ/mol)
C-C   [CH3] (methyl radical) + C[CH]CC(C)CCl     368
C-C   C[CH]C (isopropyl radical) + [CH2]C(C)CCl  366
C-C   [CH2]C(C)C + C[CH]CCl                      362
C-C   CC(C)C[CH]CCl + [CH3] (methyl radical)     366
C-C   C[CH]CC(C)C + [CH2]Cl                      365
C-Cl  [CH2]C(C)CC(C)C + [Cl] (chlorine atom)     359
C-H   [CH2]C(C)CC(C)CCl + [H] (hydrogen atom)    426
C-H   C[C](C)CC(C)CCl + [H] (hydrogen atom)      405
C-H   CC(C)[CH]C(C)CCl + [H] (hydrogen atom)     416
C-H   C[C](CCl)CC(C)C + [H] (hydrogen atom)      397
C-H   [CH2]C(CCl)CC(C)C + [H] (hydrogen atom)    428
C-H   CC(C)CC(C)[CH]Cl + [H] (hydrogen atom)     409

### CC(C)CC(C)CF

bond  radicals formed                           bond dissociation enthalpy (kJ/mol)
C-C   [CH3] (methyl radical) + C[CH]CC(C)CF     369
C-C   C[CH]C (isopropyl radical) + [CH2]C(C)CF  365
C-C   [CH2]C(C)C + C[CH]CF                      369
C-C   CC(C)C[CH]CF + [CH3] (methyl radical)     372
C-C   C[CH]CC(C)C + [CH2]F                      377
C-F   [CH2]C(C)CC(C)C + [F] (fluorine atom)     475
C-H   [CH2]C(C)CC(C)CF + [H] (hydrogen atom)    426
C-H   C[C](C)CC(C)CF + [H] (hydrogen atom)      405
C-H   CC(C)[CH]C(C)CF + [H] (hydrogen atom)     414
C-H   C[C](CF)CC(C)C + [H] (hydrogen atom)      405
C-H   [CH2]C(CF)CC(C)C + [H] (hydrogen atom)    426
C-H   CC(C)CC(C)[CH]F + [H] (hydrogen atom)     418

### CC(C)CC(C)CS

bond  radicals formed                            bond dissociation enthalpy (kJ/mol)
C-C   [CH3] (methyl radical) + C[CH]CC(C)CS      368
C-C   C[CH]C (isopropyl radical) + [CH2]C(C)CS   366
C-C   [CH2]C(C)C + C[CH]CS                       362
C-C   CC(C)C[CH]CS + [CH3] (methyl radical)      365
C-C   C[CH]CC(C)C + [CH2]S                       342
C-S   [CH2]C(C)CC(C)C + [SH] (sulfanyl radical)  315
C-H   [CH2]C(C)CC(C)CS + [H] (hydrogen atom)     425
C-H   C[C](C)CC(C)CS + [H] (hydrogen atom)       404
C-H   CC(C)[CH]C(C)CS + [H] (hydrogen atom)      413
C-H   C[C](CS)CC(C)C + [H] (hydrogen atom)       397
C-H   [CH2]C(CS)CC(C)C + [H] (hydrogen atom)     425
C-H   CC(C)CC(C)[CH]S + [H] (hydrogen atom)      392
S-H   CC(C)CC(C)C[S] + [H] (hydrogen atom)       362